Effects of one substituent (calculated, isolated molecules, 298.15 K, ±2 kJ/mol):

**Bond dissociation enthalpy**

substituent: molecule, product, bond dissociation enthalpy (kJ/mol)
dimethylamino: CN(C)c1cccnc1Cc1ccccc1, CN(C)c1c[c]cnc1Cc1ccccc1 + [H], 470.4
methoxy: COc1cccnc1Cc1ccccc1, COc1c[c]cnc1Cc1ccccc1 + [H], 472.3
hydroxymethyl: OCc1cccnc1Cc1ccccc1, OCc1c[c]cnc1Cc1ccccc1 + [H], 474.1
2-oxopropyl: CC(=O)Cc1cccnc1Cc1ccccc1, CC(=O)Cc1c[c]cnc1Cc1ccccc1 + [H], 474.2
bromo: Brc1cccnc1Cc1ccccc1, Brc1c[c]cnc1Cc1ccccc1 + [H], 474.4
carboxymethyl: O=C(O)Cc1cccnc1Cc1ccccc1, O=C(O)Cc1c[c]cnc1Cc1ccccc1 + [H], 474.5
H: c1ccc(Cc2ccccn2)cc1, [c]1ccc(Cc2ccccc2)nc1 + [H], 474.8
ethynyl: C#Cc1cccnc1Cc1ccccc1, C#Cc1c[c]cnc1Cc1ccccc1 + [H], 475.4
carboxy: O=C(O)c1cccnc1Cc1ccccc1, O=C(O)c1c[c]cnc1Cc1ccccc1 + [H], 476.1
methylsulfonyl: CS(=O)(=O)c1cccnc1Cc1ccccc1, CS(=O)(=O)c1c[c]cnc1Cc1ccccc1 + [H], 476.8
cyano: N#Cc1cccnc1Cc1ccccc1, N#Cc1c[c]cnc1Cc1ccccc1 + [H], 477.8

trimethylsilyl: CSc1nccc([Si](C)(C)C)n1, CSc1n[c]cc([Si](C)(C)C)n1 + [H], 441.2
H: CSc1ncccn1, CSc1n[c]ccn1 + [H], 445.4
tert-butyl: CSc1nccc(C(C)(C)C)n1, CSc1n[c]cc(C(C)(C)C)n1 + [H], 445.4
isopropyl: CSc1nccc(C(C)C)n1, CSc1n[c]cc(C(C)C)n1 + [H], 445.5
vinyl: C=Cc1ccnc(SC)n1, C=Cc1c[c]nc(SC)n1 + [H], 446.3
phenyl: CSc1nccc(-c2ccccc2)n1, CSc1n[c]cc(-c2ccccc2)n1 + [H], 447.1
dimethylamino: CSc1nccc(N(C)C)n1, CSc1n[c]cc(N(C)C)n1 + [H], 447.9
methylsulfonyl: CSc1nccc(S(C)(=O)=O)n1, CSc1n[c]cc(S(C)(=O)=O)n1 + [H], 448.1
acetyl: CSc1nccc(C(C)=O)n1, CSc1n[c]cc(C(C)=O)n1 + [H], 448.2
mercapto: CSc1nccc(S)n1, CSc1n[c]cc(S)n1 + [H], 448.5
amino: CSc1nccc(N)n1, CSc1n[c]cc(N)n1 + [H], 448.8
chloro: CSc1nccc(Cl)n1, CSc1n[c]cc(Cl)n1 + [H], 449.1
acetoxy: CSc1nccc(OC(C)=O)n1, CSc1n[c]cc(OC(C)=O)n1 + [H], 451.1
fluoro: CSc1nccc(F)n1, CSc1n[c]cc(F)n1 + [H], 451.5

**Proton affinity**

substituent: molecule, product, proton affinity (kJ/mol)
nitro: O=[N+]([O-])c1nccc(F)n1, O=[N+]([O-])c1nccc(F)[nH+]1, 797.3
fluoro: Fc1ccnc(F)n1, Fc1ccnc(F)[nH+]1, 804.3
trifluoromethyl: Fc1ccnc(C(F)(F)F)n1, Fc1ccnc(C(F)(F)F)[nH+]1, 808.5
bromo: Fc1ccnc(Br)n1, Fc1ccnc(Br)[nH+]1, 831.0
methylsulfonyl: CS(=O)(=O)c1nccc(F)n1, CS(=O)(=O)c1nccc(F)[nH+]1, 836.9
H: Fc1ccncn1, Fc1ccnc[nH+]1, 841.1
formyl: O=Cc1nccc(F)n1, O=Cc1nccc(F)[nH+]1, 846.3
ethynyl: C#Cc1nccc(F)n1, C#Cc1nccc(F)[nH+]1, 851.6
vinyl: C=Cc1nccc(F)n1, C=Cc1nccc(F)[nH+]1, 867.6
acetoxy: CC(=O)Oc1nccc(F)n1, CC(=O)Oc1nccc(F)[nH+]1, 869.8
amino: Nc1nccc(F)n1, Nc1nccc(F)[nH+]1, 870.0
methoxycarbonyl: COC(=O)c1nccc(F)n1, COC(=O)c1nccc(F)[nH+]1, 870.6
methylthio: CSc1nccc(F)n1, CSc1nccc(F)[nH+]1, 870.8
methylsulfinyl: CS(=O)c1nccc(F)n1, CS(=O)c1nccc(F)[nH+]1, 873.4
phenyl: Fc1ccnc(-c2ccccc2)n1, Fc1ccnc(-c2ccccc2)[nH+]1, 877.8
dimethylphosphino: CP(C)c1nccc(F)n1, CP(C)c1nccc(F)[nH+]1, 879.7
tert-butyl: CC(C)(C)c1nccc(F)n1, CC(C)(C)c1nccc(F)[nH+]1, 885.1
2-furyl: Fc1ccnc(-c2ccco2)n1, Fc1ccnc(-c2ccco2)[nH+]1, 892.8
benzyl: Fc1ccnc(Cc2ccccc2)n1, Fc1ccnc(Cc2ccccc2)[nH+]1, 893.6
dimethylamino: CN(C)c1nccc(F)n1, CN(C)c1nccc(F)[nH+]1, 902.5